# Tautomers, computed (gas phase, 298.15 K, ±0.4 kcal/mol)

| tautomer A | tautomer B | ΔH (A to B) (kcal/mol) | ΔG (A to B) (kcal/mol) |
| --- | --- | --- | --- |
| Nc1cc(Br)n[nH]1 | N=c1cc(Br)[nH][nH]1 | 19.6 | 20.2 |
| Nc1cc(Br)n[nH]1 | Nc1cc(Br)[nH]n1 | -1.4 | -1.2 |
| Nc1cc(Br)n[nH]1 | NC1=NN=C(Br)C1 | 11.4 | 11.7 |
| Nc1cc(Br)n[nH]1 | N=C1CC(Br)=NN1 | 12.3 | 12.6 |
| Nc1cc(C(=O)O)n[nH]1 | N=c1cc(C(=O)O)[nH][nH]1 | 21.2 | 21.6 |
| Nc1cc(C(=O)O)n[nH]1 | Nc1cc(C(=O)O)[nH]n1 | -3.1 | -2.9 |
| Nc1cc(C(=O)O)n[nH]1 | NC1=NN=C(C(=O)O)C1 | 12.1 | 12.3 |
| Nc1cc(C(=O)O)n[nH]1 | N=C1CC(C(=O)O)=NN1 | 13.5 | 13.2 |
| Nc1cc(F)n[nH]1 | N=C1CC(F)=NN1 | 12.2 | 12.6 |
| Nc1cc(F)n[nH]1 | N=c1cc(F)[nH][nH]1 | 19.9 | 20.6 |
| Nc1cc(F)n[nH]1 | Nc1cc(F)[nH]n1 | 1.1 | 1.4 |
| Nc1cc(F)n[nH]1 | NC1=NN=C(F)C1 | 11.3 | 11.7 |
| Nc1cc(S)n[nH]1 | N=C1CC(S)=NN1 | 11.2 | 11.8 |
| Nc1cc(S)n[nH]1 | NC1=NNC(=S)C1 | 0.9 | 1.8 |
| Nc1cc(S)n[nH]1 | N=C1CC(=S)NN1 | 13.9 | 14.8 |
| Nc1cc(S)n[nH]1 | NC1=NN=C(S)C1 | 10.1 | 10.7 |
| O=C(O)c1cc(C(=O)O)[nH]n1 | O=C(O)C1=CC(C(=O)O)N=N1 | 35.4 | 34.9 |
| O=C(O)c1cc(C(=O)O)[nH]n1 | O=C(O)C1=CC(=C(O)O)N=N1 | 29.8 | 30.1 |
| O=C(O)c1cc(C(F)(F)F)n[nH]1 | OC(O)=C1C=C(C(F)(F)F)N=N1 | 30.6 | 30.8 |
| O=C(O)c1cc(C(F)(F)F)n[nH]1 | O=C(O)c1cc(C(F)(F)F)[nH]n1 | 3.3 | 3.3 |
| O=C(O)c1cc(C(F)(F)F)n[nH]1 | O=C(O)C1C=C(C(F)(F)F)N=N1 | 34.2 | 33.7 |
| O=C(O)c1cc(CO)n[nH]1 | O=C(O)c1cc(CO)[nH]n1 | 0.9 | 1.2 |
| O=C(O)c1cc(CO)n[nH]1 | OCC1=CC(=C(O)O)N=N1 | 31.3 | 31.7 |
| O=C(O)c1cc(CO)n[nH]1 | O=C(O)C1C=C(CO)N=N1 | 32.2 | 32.0 |
| O=C(O)c1cc(Cc2ccccc2)[nH]n1 | O=C(O)C1C=C(Cc2ccccc2)N=N1 | 30.6 | 30.3 |
| O=C(O)c1cc(Cc2ccccc2)[nH]n1 | OC(O)=C1C=C(Cc2ccccc2)N=N1 | 31.1 | 31.1 |
| O=C(O)c1cc(Cc2ccccc2)[nH]n1 | O=C(O)c1cc(Cc2ccccc2)n[nH]1 | -0.5 | -0.6 |
| O=C(O)c1cc(Cl)n[nH]1 | OC(O)=C1C=C(Cl)N=N1 | 30.9 | 31.1 |
| O=C(O)c1cc(Cl)n[nH]1 | O=C(O)C1C=C(Cl)N=N1 | 32.9 | 32.4 |
| O=C(O)c1cc(Cl)n[nH]1 | O=C(O)c1cc(Cl)[nH]n1 | 2.7 | 2.7 |
| O=C(O)c1cc(F)[nH]n1 | O=C(O)c1cc(F)n[nH]1 | -4.8 | -4.8 |
| O=C(O)c1cc(F)[nH]n1 | O=C(O)C1C=C(F)N=N1 | 28.2 | 27.7 |
| O=C(O)c1cc(F)[nH]n1 | OC(O)=C1C=C(F)N=N1 | 26.5 | 26.7 |
| O=C(O)c1cc(S)[nH]n1 | O=C(O)C1=NNC(=S)C1 | 10.1 | 10.3 |
| O=C(O)c1cc(S)[nH]n1 | O=C(O)c1cc(=S)[nH][nH]1 | 13.0 | 13.4 |
| O=C(O)c1cc(S)[nH]n1 | O=C(O)C1CC(=S)N=N1 | 30.4 | 30.4 |
| O=C(O)c1cc(S)[nH]n1 | O=C(O)C1C=C(S)N=N1 | 30.1 | 29.7 |
| O=C(O)c1cc([N+](=O)[O-])[nH]n1 | O=C(O)C1=CC(=[N+]([O-])O)N=N1 | 24.6 | 25.0 |
| O=C(O)c1cc([N+](=O)[O-])[nH]n1 | O=C(O)c1cc([N+](=O)[O-])n[nH]1 | -2.0 | -2.1 |
| O=C(O)c1cc([N+](=O)[O-])[nH]n1 | O=[N+]([O-])C1=CC(=C(O)O)N=N1 | 28.2 | 28.4 |
| O=C(O)c1cc([N+](=O)[O-])[nH]n1 | O=C(O)C1=CC([N+](=O)[O-])N=N1 | 32.8 | 32.2 |